Calculated proton affinities of CC(C)C=CO[Si](C)(C)C (isolated molecules, 298.15 K, ±0.5 kcal/mol)

{"ion_formed": "CC(C)C=C[OH+][Si](C)(C)C", "atom": "O", "proton_affinity_kcal_per_mol": 198.9}